**Isomers (computed, isolated molecules, 298.15 K, ±1.2 kJ/mol)**

C4H7BrOS:

| isomer | ΔH relative to the lowest isomer listed (kJ/mol) |
| --- | --- |
| CC(=O)CSCBr | 0.0 |
| CSCC(=O)CBr | 7.8 |
| CCOC(=S)CBr | 29.1 |
| C[S@](=O)/C=C/CBr | 120.5 |
| C=C[C@H](Br)[S@](C)=O | 123.2 |

C9H12BrN3OS:

| isomer | ΔH relative to the lowest isomer listed (kJ/mol) |
| --- | --- |
| O[C@H](C[C@@H]1SCC[C@H]1Br)c1cnnnc1 | 0.0 |
| O[C@H](C[C@H]1SCC[C@@H]1Br)c1cnnnc1 | 0.9 |
| O[C@H](C[C@@H]1SCC[C@@H]1Br)c1cnnnc1 | 1.3 |
| O[C@H](C[C@H]1SCC[C@H]1Br)c1cnnnc1 | 2.4 |